Conformers (computed, gas phase, atoms numbered as in the SMILES, hydrogens last, ±0.1 kcal/mol)

C=C[C@@H](S/C=C\P(C)C)c1ccc(C)cc1:

conformer	shape	energy above the lowest (kcal/mol)
1	C1-C2-C3-S4 117°; C2-C3-S4-C5 -61°; C3-S4-C5-C6 177°; C5-C6-P7-C8 178°; C2-C3-C10-C11 118°	0.00
2	C1-C2-C3-S4 111°; C2-C3-S4-C5 177°; C3-S4-C5-C6 168°; C5-C6-P7-C8 -173°; C2-C3-C10-C11 -65°	0.39
3	C1-C2-C3-S4 0°; C2-C3-S4-C5 -177°; C3-S4-C5-C6 155°; C5-C6-P7-C8 179°; C2-C3-C10-C11 -56°	0.69
4	C1-C2-C3-S4 -3°; C2-C3-S4-C5 74°; C3-S4-C5-C6 -175°; C5-C6-P7-C8 -173°; C2-C3-C10-C11 -21°	0.70
5	C1-C2-C3-S4 2°; C2-C3-S4-C5 72°; C3-S4-C5-C6 171°; C5-C6-P7-C8 -79°; C2-C3-C10-C11 -26°	0.89

C=C[C@@H](S/C=C\P(C)C)c1ccc(N)cc1:

conformer	shape	energy above the lowest (kcal/mol)
1	C1-C2-C3-S4 116°; C2-C3-S4-C5 -60°; C3-S4-C5-C6 -174°; C5-C6-P7-C8 -114°; C2-C3-C10-C11 119°	0.00
2	C1-C2-C3-S4 -1°; C2-C3-S4-C5 76°; C3-S4-C5-C6 -144°; C5-C6-P7-C8 -76°; C2-C3-C10-C11 155°	0.06
3	C1-C2-C3-S4 116°; C2-C3-S4-C5 -61°; C3-S4-C5-C6 178°; C5-C6-P7-C8 178°; C2-C3-C10-C11 -60°	0.19
4	C1-C2-C3-S4 115°; C2-C3-S4-C5 -60°; C3-S4-C5-C6 153°; C5-C6-P7-C8 177°; C2-C3-C10-C11 117°	0.23
5	C1-C2-C3-S4 0°; C2-C3-S4-C5 74°; C3-S4-C5-C6 166°; C5-C6-P7-C8 80°; C2-C3-C10-C11 156°	1.03

C=C[C@@H](S/C=C\S(C)(=O)=O)C(=O)OC:

conformer	shape	energy above the lowest (kcal/mol)
1	C1-C2-C3-S4 -117°; C2-C3-S4-C5 61°; C3-S4-C5-C6 171°; C5-C6-S7-C8 -91°; C2-C3-C11-O12 -52°	0.00
2	C1-C2-C3-S4 116°; C2-C3-S4-C5 -173°; C3-S4-C5-C6 168°; C5-C6-S7-C8 -84°; C2-C3-C11-O12 148°	0.90
3	C1-C2-C3-S4 106°; C2-C3-S4-C5 -175°; C3-S4-C5-C6 -167°; C5-C6-S7-C8 83°; C2-C3-C11-O12 -37°	1.49
4	C1-C2-C3-S4 111°; C2-C3-S4-C5 -164°; C3-S4-C5-C6 170°; C5-C6-S7-C8 -87°; C2-C3-C11-O12 -27°	1.90
5	C1-C2-C3-S4 120°; C2-C3-S4-C5 -70°; C3-S4-C5-C6 170°; C5-C6-S7-C8 -85°; C2-C3-C11-O12 116°	1.94

C=C[C@@H](S/C=C/S(C)(=O)=O)C(C)=O:

conformer	shape	energy above the lowest (kcal/mol)
1	C1-C2-C3-S4 110°; C2-C3-S4-C5 62°; C3-S4-C5-C6 -175°; C5-C6-S7-C8 108°; C2-C3-C11-C12 149°	0.00
2	C1-C2-C3-S4 112°; C2-C3-S4-C5 -71°; C3-S4-C5-C6 -174°; C5-C6-S7-C8 110°; C2-C3-C11-C12 144°	0.23
3	C1-C2-C3-S4 121°; C2-C3-S4-C5 -179°; C3-S4-C5-C6 173°; C5-C6-S7-C8 110°; C2-C3-C11-C12 -42°	0.62
4	C1-C2-C3-S4 111°; C2-C3-S4-C5 -70°; C3-S4-C5-C6 -176°; C5-C6-S7-C8 -115°; C2-C3-C11-C12 147°	0.68
5	C1-C2-C3-S4 120°; C2-C3-S4-C5 -62°; C3-S4-C5-C6 -176°; C5-C6-S7-C8 -113°; C2-C3-C11-C12 -51°	1.02